**Heats of reaction (computed, gas phase, 298.15 K, ±0.8 kcal/mol)**

reaction	heat of reaction (kcal/mol)	ΔG (kcal/mol)
CC(=O)Nc1cc(C(F)(F)F)n[nH]1 + ClCl = O=C(CCl)Nc1cc(C(F)(F)F)n[nH]1 + Cl	-25.9	-24.8